Calculated enthalpies of homolysis (isolated molecules, 298.15 K, some bonds left out, ±2 kJ/mol)

CSc1cccnn1

bond: radicals formed, enthalpy of homolysis (kJ/mol)
C-S: [CH3] + [S]c1cccnn1, 315
C-S: C[S] + [c]1cccnn1, 358
C-H: [CH2]Sc1cccnn1 + [H], 399
C-H: CSc1[c]ccnn1 + [H], 466
C-H: CSc1c[c]cnn1 + [H], 467
C-H: CSc1cc[c]nn1 + [H], 456

O=C(CC(=O)[N+](=O)[O-])C1CC1

C-C: O=[C]C1CC1 + [CH2]C(=O)[N+](=O)[O-], 324
C-C: O=[C]CC(=O)[N+](=O)[O-] + [CH]1CC1, 413
C-H: O=C([CH]C(=O)[N+](=O)[O-])C1CC1 + [H], 392
C-H: O=C(CC(=O)[N+](=O)[O-])[C]1CC1 + [H], 441
C-H: O=C(CC(=O)[N+](=O)[O-])C1[CH]C1 + [H], 460
C-N: O=[C]CC(=O)C1CC1 + O=[N+][O-], 215

CN(C=O)Cc1ccccc1

C-N: [CH3] + O=C[N]Cc1ccccc1, 392
C-N: C[N]Cc1ccccc1 + [CH]=O, 397
C-N: C[N]C=O + [CH2]c1ccccc1, 342
C-C: [CH2]N(C)C=O + [c]1ccccc1, 402
C-H: [CH2]N(C=O)Cc1ccccc1 + [H], 394
C-H: CN([C]=O)Cc1ccccc1 + [H], 395
C-H: CN([CH]c1ccccc1)C=O + [H], 361
C-H: CN(C=O)Cc1[c]cccc1 + [H], 471
C-H: CN(C=O)Cc1c[c]ccc1 + [H], 471
C-H: CN(C=O)Cc1cc[c]cc1 + [H], 472

O=C(NCBr)c1ccccc1

C-N: O=[C]c1ccccc1 + [NH]CBr, 401
C-N: [NH]C(=O)c1ccccc1 + [CH2]Br, 394
C-Br: [CH2]NC(=O)c1ccccc1 + [Br], 267
C-C: O=[C]NCBr + [c]1ccccc1, 428
N-H: O=C([N]CBr)c1ccccc1 + [H], 447
C-H: O=C(N[CH]Br)c1ccccc1 + [H], 399
C-H: O=C(NCBr)c1[c]cccc1 + [H], 463
C-H: O=C(NCBr)c1c[c]ccc1 + [H], 473
C-H: O=C(NCBr)c1cc[c]cc1 + [H], 473

COC(=O)C(C#N)Cc1ccco1

C-O: [CH3] + N#CC(Cc1ccco1)C([O])=O, 379
C-O: C[O] + N#CC([C]=O)Cc1ccco1, 425
C-C: CO[C]=O + N#C[CH]Cc1ccco1, 347
C-C: COC(=O)[CH]Cc1ccco1 + [C]#N, 464
C-C: COC(=O)[CH]C#N + [CH2]c1ccco1, 271
C-C: [CH2]C(C#N)C(=O)OC + [c]1ccco1, 477
C-H: [CH2]OC(=O)C(C#N)Cc1ccco1 + [H], 420
C-H: COC(=O)[C](C#N)Cc1ccco1 + [H], 368
C-H: COC(=O)C(C#N)[CH]c1ccco1 + [H], 363
C-H: COC(=O)C(C#N)Cc1[c]cco1 + [H], 505
C-H: COC(=O)C(C#N)Cc1c[c]co1 + [H], 502
C-H: COC(=O)C(C#N)Cc1cc[c]o1 + [H], 502

O=[N+]([O-])CC=CCC(F)(F)F

C-C: [CH2][N+](=O)[O-] + [CH]=CCC(F)(F)F, 422
C-C: [CH]=CC[N+](=O)[O-] + [CH2]C(F)(F)F, 436
C-C: [CH2]C=CC[N+](=O)[O-] + F[C](F)F, 359
C-F: O=[N+]([O-])CC=CC[C](F)F + [F], 534
C-H: O=[N+]([O-])[CH]C=CCC(F)(F)F + [H], 353
C-H: O=[N+]([O-])C[C]=CCC(F)(F)F + [H], 466
C-H: O=[N+]([O-])CC=[C]CC(F)(F)F + [H], 463
C-H: O=[N+]([O-])CC=C[CH]C(F)(F)F + [H], 378
C-N: O=[N+][O-] + [CH2]C=CCC(F)(F)F, 191

CC(=O)OC(N)(O)CO

C-C: [CH3] + NC(O)(CO)O[C]=O, 391
C-O: C[C]=O + NC([O])(O)CO, 406
C-O: CC([O])=O + N[C](O)CO, 391
C-N: CC(=O)O[C](O)CO + [NH2], 389
C-O: CC(=O)O[C](N)CO + [OH], 428
C-C: CC(=O)O[C](N)O + [CH2]O, 361
C-O: [CH2]C(N)(O)OC(C)=O + [OH], 406
C-H: [CH2]C(=O)OC(N)(O)CO + [H], 413
N-H: CC(=O)OC([NH])(O)CO + [H], 443
O-H: CC(=O)OC(N)([O])CO + [H], 460
C-H: CC(=O)OC(N)(O)[CH]O + [H], 404
O-H: CC(=O)OC(N)(O)C[O] + [H], 445